Computed positions (Å), displacements from the relaxed shape (Å), forces (eV/Å, ±0.009) and work on the way back, half of force times distance (eV), distorted molecules. Atoms in the order of the SMILES, hydrogens last

C=C[C@@H](OC(=O)CC1CCC1)c1cccs1

{"atoms": ["C", "C", "C", "O", "C", "O", "C", "C", "C", "C", "C", "C", "C", "C", "C", "S", "H", "H", "H", "H", "H", "H", "H", "H", "H", "H", "H", "H", "H", "H", "H", "H"],
 "positions": [[0.707, -3.396, -1.846], [0.344, -3.395, -0.49], [0.531, -2.176, 0.34], [1.062, -1.09, -0.395], [1.751, -0.189, 0.333], [2.05, -0.298, 1.497], [2.012, 1.024, -0.512], [0.981, 2.042, -0.17], [-0.509, 1.746, -0.581], [-0.688, 3.252, -0.966], [0.926, 3.305, -1.099], [-0.771, -1.719, 0.986], [-0.979, -1.177, 2.198], [-2.316, -0.755, 2.398], [-3.098, -1.011, 1.337], [-2.296, -1.77, 0.019], [0.517, -4.295, -2.377], [1.07, -2.55, -2.311], [-0.04, -4.24, -0.005], [1.193, -2.466, 1.213], [2.003, 0.77, -1.587], [3.016, 1.406, -0.233], [0.993, 2.318, 0.851], [-1.183, 1.326, 0.192], [-0.561, 1.094, -1.501], [-0.984, 3.82, -0.068], [-1.235, 3.517, -1.844], [1.376, 4.233, -0.708], [1.219, 3.081, -2.1], [-0.172, -1.034, 2.92], [-2.689, -0.32, 3.304], [-4.153, -0.782, 1.221]],
 "displacements": [[0.048, 0.037, -0.041], [-0.013, 0.001, 0.02], [0.021, 0.026, -0.041], [-0.018, 0.035, -0.005], [-0.011, 0.012, 0.011], [0.018, 0.021, 0.007], [-0.03, 0.005, -0.006], [0.016, -0.01, 0.035], [-0.01, -0.001, 0.019], [-0.033, 0.008, -0.015], [0.043, -0.02, -0.027], [0.02, 0.028, 0.018], [0.012, 0.008, -0.003], [0.019, 0.015, -0.004], [0.025, 0.012, 0.022], [-0.05, -0.004, -0.031], [0.007, 0.042, -0.001], [0.011, 0.018, 0.002], [0.009, 0.029, 0.009], [0.004, -0.037, 0.01], [-0.023, 0.007, -0.023], [-0.009, 0.003, 0.004], [-0.017, -0.005, -0.001], [-0.029, 0.013, 0.038], [-0.029, -0.032, -0.005], [0.028, 0.007, 0.026], [0.013, 0.014, -0.021], [-0.011, 0.013, 0.007], [0.014, -0.032, -0.007], [0.02, 0.026, 0.004], [0.011, -0.008, -0.004], [0.022, 0.041, 0.023]],
 "forces": [[-1.914, -1.62, 4.49], [1.764, 1.805, -4.286], [-0.55, -0.693, 2.36], [0.253, -0.443, 0.045], [0.348, 0.38, -0.187], [-0.233, -0.213, -0.314], [1.363, -0.337, 0.126], [-1.51, 0.659, -2.168], [-0.205, -0.3, -0.576], [2.15, -0.616, 1.059], [-1.758, 0.464, 1.801], [-0.409, -0.838, -2.03], [0.626, 0.376, 0.838], [0.132, 0.005, 0.552], [-1.328, -0.027, -1.04], [1.378, 0.306, 1.255], [0.091, -0.466, -0.587], [0.716, 1.521, -0.845], [-0.497, -1.048, 0.51], [-0.367, 0.625, -0.993], [-0.102, 0.126, 0.548], [-0.479, -0.2, -0.238], [0.253, 0.296, 1.071], [0.371, 0.184, -0.442], [0.134, 0.592, 0.972], [-0.05, -0.065, -0.584], [-0.522, 0.117, -0.341], [0.063, -0.467, -0.395], [0.36, -0.112, -0.649], [-0.3, -0.099, -0.294], [-0.026, 0.17, 0.196], [0.249, -0.079, 0.147]],
 "work": [[0.168], [0.053], [0.063], [0.01], [0.001], [0.005], [0.022], [0.053], [0.004], [0.046], [0.067], [0.034], [-0.004], [0.0], [0.028], [0.055], [0.009], [-0.017], [0.015], [0.017], [0.005], [-0.001], [0.003], [0.013], [0.014], [0.009], [-0.001], [0.005], [-0.007], [0.005], [0.001], [-0.003]]}

Sum of the work: 0.672 eV. Energy above the relaxed shape: 0.687 eV

FC(F)(F)c1ccc(/C=C/Br)cc1

{"atoms": ["F", "C", "F", "F", "C", "C", "C", "C", "C", "C", "Br", "C", "C", "H", "H", "H", "H", "H", "H"],
 "positions": [[-1.254, 2.67, 2.576], [0.047, 2.476, 2.197], [0.996, 2.163, 3.055], [0.421, 3.55, 1.701], [0.081, 1.276, 0.974], [-0.422, 1.564, -0.322], [-0.501, 0.612, -1.051], [-0.176, -0.778, -0.833], [-0.097, -1.743, -1.881], [0.367, -2.838, -1.724], [0.135, -4.26, -3.176], [0.371, -1.166, 0.429], [0.181, -0.048, 1.416], [-0.621, 2.76, -0.539], [-0.769, 0.974, -2.096], [-0.723, -1.524, -2.798], [0.922, -3.252, -0.978], [0.535, -2.102, 0.756], [0.544, -0.234, 2.467]],
 "displacements": [[-0.1, 0.073, -0.078], [-0.001, 0.068, 0.108], [0.092, 0.026, -0.024], [0.011, -0.03, 0.145], [0.07, -0.041, -0.088], [-0.026, -0.044, -0.088], [-0.027, 0.022, 0.121], [-0.032, -0.052, 0.003], [0.121, 0.013, -0.002], [0.013, 0.12, 0.076], [-0.086, -0.043, 0.01], [0.123, -0.164, -0.049], [-0.146, -0.058, -0.005], [0.022, 0.137, -0.031], [0.016, 0.158, 0.087], [0.036, -0.032, -0.018], [-0.018, 0.054, -0.012], [0.058, -0.086, -0.018], [-0.088, -0.022, 0.034]],
 "forces": [[1.457, -0.671, 1.186], [-1.074, -5.336, -3.753], [-0.937, -0.601, 2.085], [1.037, 4.679, -2.114], [-1.771, 0.825, 3.96], [1.664, 12.006, 9.157], [-1.594, -8.722, -11.203], [2.217, 0.8, 2.543], [-6.122, 8.686, -3.531], [2.855, -10.075, -2.418], [0.284, 1.229, 1.266], [-3.827, 7.185, -0.218], [3.074, -1.152, -0.403], [0.413, -3.474, 0.128], [0.05, -1.546, 0.82], [0.987, -0.148, 0.963], [1.273, -0.961, 1.837], [0.721, -2.98, 0.841], [-0.708, 0.257, -1.146]],
 "work": [[0.144], [0.384], [0.076], [0.218], [0.253], [0.689], [0.752], [0.052], [0.31], [0.678], [0.032], [0.819], [0.19], [0.235], [0.086], [-0.011], [0.048], [-0.141], [-0.009]]}

Sum of the work: 4.805 eV. Energy above the relaxed shape: 4.696 eV

C=C(C)[C@@H]1CC[C@H](B(O)O)C1

{"atoms": ["C", "C", "C", "C", "C", "C", "C", "B", "O", "O", "C", "H", "H", "H", "H", "H", "H", "H", "H", "H", "H", "H", "H", "H", "H", "H"],
 "positions": [[-3.309, -0.532, -0.703], [-2.147, -0.252, 0.044], [-2.244, 0.161, 1.482], [-0.793, -0.418, -0.623], [0.001, -1.614, -0.041], [1.411, -1.024, 0.23], [1.492, 0.265, -0.599], [2.645, 1.212, -0.143], [3.776, 1.469, -0.857], [2.547, 1.837, 1.103], [0.034, 0.832, -0.428], [-3.253, -0.754, -1.729], [-4.242, -0.446, -0.23], [-3.224, 0.015, 1.853], [-1.567, -0.477, 2.06], [-1.979, 1.178, 1.621], [-0.972, -0.609, -1.7], [0.043, -2.379, -0.765], [-0.416, -2.004, 0.849], [2.181, -1.748, 0.005], [1.489, -0.778, 1.296], [1.651, -0.042, -1.664], [3.801, 1.092, -1.72], [3.237, 2.349, 1.266], [0.017, 1.227, 0.529], [-0.162, 1.59, -1.176]],
 "displacements": [[-0.006, -0.016, -0.032], [0.04, 0.027, 0.022], [-0.006, 0.047, 0.009], [0.037, -0.007, -0.009], [-0.004, -0.018, 0.011], [0.001, 0.012, 0.0], [-0.012, 0.015, 0.017], [-0.003, -0.006, -0.007], [0.001, -0.034, 0.002], [0.017, 0.036, 0.012], [-0.052, 0.019, 0.027], [0.011, 0.03, -0.01], [0.037, 0.0, -0.02], [0.01, 0.051, -0.029], [-0.038, -0.012, -0.007], [-0.005, 0.014, 0.02], [0.011, -0.031, -0.017], [0.0, 0.018, 0.024], [0.031, 0.011, 0.002], [-0.02, 0.003, -0.001], [-0.012, -0.014, 0.012], [0.006, -0.006, 0.002], [0.008, 0.028, -0.011], [-0.052, -0.001, -0.031], [0.023, -0.006, -0.019], [-0.007, -0.01, -0.008]],
 "forces": [[3.552, 1.073, 2.537], [-2.869, -0.993, -2.532], [0.918, -1.312, -0.564], [-1.629, -0.048, 0.471], [0.983, 1.847, -0.248], [-0.458, -0.175, 0.452], [-0.208, -0.138, -0.694], [-0.097, 0.594, 1.148], [0.189, 0.493, 0.626], [-4.586, -4.0, -2.204], [2.224, -1.311, -2.349], [0.064, -0.374, -1.028], [-1.146, 0.063, 0.388], [-1.02, -0.146, 0.309], [-0.011, 0.295, 0.177], [0.401, 0.964, 0.171], [0.157, 0.262, 0.543], [0.037, -0.981, -0.767], [-0.559, -0.393, 0.855], [0.355, -0.076, -0.079], [0.064, 0.016, -0.183], [-0.228, 0.27, 0.562], [-0.063, -0.401, -0.649], [4.665, 3.455, 1.159], [-0.487, 0.786, 1.855], [-0.248, 0.23, 0.043]],
 "work": [[0.06], [0.099], [0.036], [0.032], [0.02], [0.001], [0.006], [0.006], [0.008], [0.124], [0.102], [0.0], [0.025], [0.013], [0.002], [-0.007], [0.008], [0.018], [0.01], [0.004], [0.002], [0.001], [0.002], [0.141], [0.026], [0.0]]}

Sum of the work: 0.738 eV. Energy above the relaxed shape: 0.721 eV

NC(=O)[C@@H]1C(=O)OC[C@H]1[C@H]1CO1

{"atoms": ["N", "C", "O", "C", "C", "O", "O", "C", "C", "C", "C", "O", "H", "H", "H", "H", "H", "H", "H", "H", "H"],
 "positions": [[-0.354, -3.368, -0.074], [-0.249, -1.912, 0.653], [-0.522, -1.891, 1.764], [-0.052, -0.685, -0.363], [0.353, -0.855, -1.731], [0.59, -1.939, -2.226], [1.246, 0.028, -1.808], [1.07, 1.103, -0.656], [0.401, 0.353, 0.287], [-0.52, 1.416, 0.958], [-0.472, 2.858, 0.97], [-1.562, 1.881, 0.293], [-0.459, -4.08, 0.646], [-0.337, -3.22, -1.113], [-1.307, -0.625, -0.616], [1.906, 1.749, -0.83], [0.168, 1.777, -1.292], [1.168, 0.149, 0.856], [-0.886, 0.954, 2.035], [-0.853, 3.099, 1.746], [0.324, 3.132, 0.31]],
 "displacements": [[0.118, -0.196, -0.068], [0.033, 0.069, 0.058], [-0.3, -0.071, -0.037], [0.158, 0.098, -0.02], [-0.214, 0.143, -0.101], [0.008, 0.038, 0.102], [-0.027, -0.078, 0.112], [0.064, -0.044, 0.303], [-0.05, -0.09, 0.012], [-0.021, 0.154, -0.143], [0.069, 0.137, -0.081], [-0.034, -0.056, -0.078], [0.006, -0.091, 0.068], [-0.047, 0.035, -0.119], [-0.072, -0.085, 0.027], [-0.036, 0.082, -0.047], [-0.104, -0.049, 0.101], [-0.097, 0.039, -0.065], [-0.04, 0.188, 0.036], [0.054, -0.175, -0.16], [0.186, -0.127, -0.089]],
 "forces": [[0.723, 5.719, 1.001], [-0.155, -5.444, -7.832], [-0.243, 1.561, 4.694], [-12.042, -8.824, -0.267], [4.237, -4.077, 2.714], [-2.265, -0.611, -2.074], [3.601, 5.826, -1.818], [-2.352, 3.149, -10.786], [0.249, 8.771, 4.176], [-0.671, -5.559, 5.894], [3.526, -5.938, -10.151], [0.021, 2.751, -1.375], [-0.147, 0.025, -1.187], [0.189, -1.421, 1.53], [2.45, 0.359, 1.141], [0.926, -0.265, 1.374], [2.266, -1.312, 1.765], [3.182, -1.885, 4.481], [1.075, 0.89, -2.371], [-4.104, 4.683, 9.249], [-0.466, 1.602, -0.156]],
 "work": [[0.552], [0.418], [0.106], [1.381], [0.882], [0.126], [0.378], [1.779], [0.376], [0.842], [-0.126], [0.024], [0.042], [0.12], [0.088], [0.06], [-0.003], [0.337], [-0.019], [1.26], [0.138]]}

Sum of the work: 8.759 eV. Energy above the relaxed shape: 9.310 eV